Calculated geometry (isolated molecules, Å, at the energy minimum)

40
C15H17N4O2PS
N -2.20 -2.48 -1.80
C 1.64 -1.27 -1.31
C 0.27 2.45 1.50
C 3.33 0.15 -0.28
C 2.31 0.93 0.32
C 5.27 -1.44 -1.49
P -4.13 -0.55 0.89
H -2.30 2.81 0.84
H 5.53 -1.52 -0.43
H -3.88 1.41 -0.43
O -1.34 1.04 0.38
C -2.91 -1.60 -2.53
H 5.52 -0.44 -1.86
N -2.47 -2.22 -0.54
C -0.06 1.40 0.68
C -2.92 -1.10 2.13
H -1.89 -0.84 1.86
C -2.36 1.74 1.07
H 3.67 2.27 1.34
C 3.01 -0.92 -1.08
H -0.49 3.06 1.97
H -2.89 -1.55 -3.60
H 4.36 0.41 -0.10
H -0.39 -0.75 -0.92
N -3.63 -0.78 -1.77
S 1.35 -2.69 -2.30
H 1.87 3.59 2.39
H -3.19 -0.63 3.08
C -3.71 1.22 0.63
O 3.90 -1.73 -1.69
N -3.31 -1.20 -0.55
C 1.63 2.76 1.74
H -3.00 -2.18 2.25
C 2.63 2.03 1.16
H -2.22 1.62 2.15
H 5.82 -2.18 -2.06
C 0.65 -0.50 -0.75
H 0.02 -2.70 -2.13
C 0.96 0.61 0.07
H -4.48 1.78 1.17

Structure: COc1cc2cccc(OCC[P@](C)n3ncnn3)c2cc1S